## Computed conformers (gas phase, atoms numbered as in the SMILES, hydrogens last, from a machine-learned potential, ±0.1 kcal/mol)

### NC[C@H]1CCNC(=O)C1

conformer: shape, relative energy (kcal/mol)
1: H10-N1-C2-C3 -77°; N1-C2-C3-C4 63°, 0.00
2: H10-N1-C2-C3 -57°; N1-C2-C3-C4 178°, 0.16
3: H10-N1-C2-C3 -164°; N1-C2-C3-C4 -59°, 0.23
4: H10-N1-C2-C3 58°; N1-C2-C3-C4 -60°, 0.69
5: H10-N1-C2-C3 -69°; N1-C2-C3-C4 -63°, 1.65

### NCN1CC[C@H](C=O)CC1=O

1: H12-N1-C2-N3 -58°; N1-C2-N3-C4 92°; C5-C6-C7-O8 11°, 0.00
2: H12-N1-C2-N3 -62°; N1-C2-N3-C4 -91°; C5-C6-C7-O8 1°, 0.02
3: H12-N1-C2-N3 -58°; N1-C2-N3-C4 108°; C5-C6-C7-O8 0°, 0.16
4: H12-N1-C2-N3 164°; N1-C2-N3-C4 -81°; C5-C6-C7-O8 1°, 0.29
5: H12-N1-C2-N3 -163°; N1-C2-N3-C4 82°; C5-C6-C7-O8 15°, 1.00